**Computed conformers (isolated molecules, atoms numbered as in the SMILES, hydrogens last, machine-learned potential, ±0.4 kJ/mol)**

CO[C@@H]1CSC[C@@H](CN)[C@@H]([C@@H](O)c2cn[nH]n2)[C@@H]1SC

conformer	shape	ΔE (kJ/mol)
1	C1-O2-C3-C4 -85°; C6-C7-C8-N9 72°; C7-C8-N9-H32 83°; C7-C10-C11-O12 79°; C10-C11-O12-H36 124°; hydrogen bond N9-H···O12 2.29 Å; hydrogen bond O12-H···N17 2.05 Å	0.00
2	C1-O2-C3-C4 -78°; C6-C7-C8-N9 173°; C7-C8-N9-H32 61°; C7-C10-C11-O12 82°; C10-C11-O12-H36 138°; hydrogen bond O12-H···N17 2.10 Å	3.05
3	C1-O2-C3-C4 -155°; C6-C7-C8-N9 -153°; C7-C8-N9-H32 58°; C7-C10-C11-O12 77°; C10-C11-O12-H36 -80°; hydrogen bond O12-H···N9 1.83 Å	6.62
4	C1-O2-C3-C4 -68°; C6-C7-C8-N9 -55°; C7-C8-N9-H32 79°; C7-C10-C11-O12 78°; C10-C11-O12-H36 64°	6.73
5	C1-O2-C3-C4 -159°; C6-C7-C8-N9 -65°; C7-C8-N9-H32 -76°; C7-C10-C11-O12 -161°; C10-C11-O12-H36 -156°	7.14

CO[C@@H]1CSC[C@@H](CN)[C@@H]([C@@H](O)c2cn[nH]n2)[C@H]1SC

conformer	shape	ΔE (kJ/mol)
1	C1-O2-C3-C4 -151°; C6-C7-C8-N9 -162°; C7-C8-N9-H32 57°; C7-C10-C11-O12 78°; C10-C11-O12-H36 -79°; hydrogen bond O12-H···N9 1.82 Å	0.00
2	C1-O2-C3-C4 -63°; C6-C7-C8-N9 -74°; C7-C8-N9-H32 170°; C7-C10-C11-O12 -171°; C10-C11-O12-H36 60°	18.52
3	C1-O2-C3-C4 -149°; C6-C7-C8-N9 -65°; C7-C8-N9-H32 170°; C7-C10-C11-O12 85°; C10-C11-O12-H36 144°; hydrogen bond O12-H···N17 2.11 Å	19.50
4	C1-O2-C3-C4 -83°; C6-C7-C8-N9 -57°; C7-C8-N9-H32 69°; C7-C10-C11-O12 168°; C10-C11-O12-H36 -76°	21.10
5	C1-O2-C3-C4 -152°; C6-C7-C8-N9 -58°; C7-C8-N9-H32 79°; C7-C10-C11-O12 82°; C10-C11-O12-H36 -170°	28.28

CO[C@@H]1CSC[C@@H](CN)[C@@H]([C@H](O)c2cn[nH]n2)[C@@H]1SC

conformer	shape	ΔE (kJ/mol)
1	C1-O2-C3-C4 -149°; C6-C7-C8-N9 85°; C7-C8-N9-H32 174°; C7-C10-C11-O12 79°; C10-C11-O12-H36 -47°; hydrogen bond O12-H···N9 1.80 Å	0.00
2	C1-O2-C3-C4 -81°; C6-C7-C8-N9 153°; C7-C8-N9-H32 61°; C7-C10-C11-O12 -56°; C10-C11-O12-H36 -37°; hydrogen bond O12-H···N9 2.23 Å	1.89
3	C1-O2-C3-C4 -150°; C6-C7-C8-N9 67°; C7-C8-N9-H32 -152°; C7-C10-C11-O12 -131°; C10-C11-O12-H36 -55°; hydrogen bond N9-H···N17 2.28 Å	5.49
4	C1-O2-C3-C4 -67°; C6-C7-C8-N9 -66°; C7-C8-N9-H32 -70°; C7-C10-C11-O12 -55°; C10-C11-O12-H36 180°	14.02

C[C@@H](CN(C)C)OC(=O)Cc1ccc(N)cc1

conformer	shape	ΔE (kJ/mol)
1	C1-C2-C3-N4 178°; C2-C3-N4-C5 -165°; C1-C2-O7-C8 138°; C2-O7-C8-O9 -6°; O7-C8-C10-C11 86°	0.00
2	C1-C2-C3-N4 -73°; C2-C3-N4-C5 157°; C1-C2-O7-C8 154°; C2-O7-C8-O9 2°; O7-C8-C10-C11 83°	1.03
3	C1-C2-C3-N4 -74°; C2-C3-N4-C5 -82°; C1-C2-O7-C8 156°; C2-O7-C8-O9 -1°; O7-C8-C10-C11 172°	4.18
4	C1-C2-C3-N4 -73°; C2-C3-N4-C5 -81°; C1-C2-O7-C8 155°; C2-O7-C8-O9 -2°; O7-C8-C10-C11 154°	4.31
5	C1-C2-C3-N4 42°; C2-C3-N4-C5 72°; C1-C2-O7-C8 151°; C2-O7-C8-O9 4°; O7-C8-C10-C11 81°	4.59

BCc1ccc(N)cc1

conformer	shape	ΔE (kJ/mol)
1	H10-B1-C2-C3 -87°; B1-C2-C3-C4 88°; C5-C6-N7-H16 -26°	0.00
2	H10-B1-C2-C3 -16°; B1-C2-C3-C4 -125°; C5-C6-N7-H16 -27°	10.34
3	H10-B1-C2-C3 0°; B1-C2-C3-C4 88°; C5-C6-N7-H16 156°	11.60

19
BCc1ccc(N)cc1 conformer 1, 0.00 kJ/mol
B -2.334 0.901 -1.048
C -1.205 1.962 -0.951
C -0.311 0.891 -0.350
C 0.460 0.054 -1.163
C 1.256 -0.944 -0.623
C 1.287 -1.155 0.758
N 2.130 -2.116 1.309
C 0.499 -0.343 1.578
C -0.293 0.652 1.029
H -2.409 0.200 -2.008
H -3.057 0.717 -0.119
H -1.354 2.776 -0.248
H -0.790 2.326 -1.886
H 0.443 0.200 -2.235
H 1.860 -1.565 -1.272
H 2.366 -2.871 0.688
H 1.843 -2.455 2.212
H 0.511 -0.496 2.650
H -0.902 1.267 1.678

19
BCc1ccc(N)cc1 conformer 2, 10.34 kJ/mol
B -3.068 0.467 -1.006
C -2.254 0.364 0.315
C -0.773 0.112 0.233
C -0.186 -0.956 0.907
C 1.180 -1.202 0.830
C 2.006 -0.373 0.075
N 3.374 -0.644 -0.054
C 1.428 0.701 -0.604
C 0.062 0.932 -0.526
H -2.531 0.641 -2.055
H -4.258 0.440 -0.961
H -2.728 -0.323 1.020
H -2.438 1.358 0.761
H -0.805 -1.611 1.506
H 1.607 -2.044 1.360
H 3.761 -1.153 0.725
H 3.931 0.170 -0.258
H 2.052 1.352 -1.202
H -0.359 1.769 -1.067

19
BCc1ccc(N)cc1 conformer 3, 11.60 kJ/mol
B -3.221 0.132 0.216
C -2.025 -0.488 1.004
C -0.644 -0.253 0.465
C 0.091 0.875 0.830
C 1.348 1.127 0.296
C 1.915 0.248 -0.627
N 3.155 0.530 -1.215
C 1.191 -0.885 -0.995
C -0.066 -1.126 -0.454
H -3.058 0.773 -0.774
H -4.328 -0.041 0.624
H -2.229 -1.562 1.100
H -2.108 -0.123 2.036
H -0.324 1.572 1.547
H 1.893 2.014 0.593
H 3.641 -0.288 -1.545
H 3.758 1.093 -0.638
H 1.614 -1.581 -1.708
H -0.603 -2.017 -0.754

CC[SiH2]P(C)C

conformer	shape	ΔE (kJ/mol)
1	C1-C2-Si3-P4 -62°; C2-Si3-P4-C5 -172°	0.00
2	C1-C2-Si3-P4 -179°; C2-Si3-P4-C5 -172°	0.59
3	C1-C2-Si3-P4 180°; C2-Si3-P4-C5 -50°	1.90
4	C1-C2-Si3-P4 87°; C2-Si3-P4-C5 -43°	4.38
5	C1-C2-Si3-P4 -63°; C2-Si3-P4-C5 -32°	4.50

19
CC[SiH2]P(C)C conformer 1, 0.00 kJ/mol
C 2.176 -1.042 -1.416
C 1.135 -1.653 -0.474
Si -0.527 -0.793 -0.554
P -0.339 1.345 0.084
C -2.140 1.767 0.114
C -0.063 1.047 1.890
H 3.128 -1.568 -1.352
H 1.839 -1.090 -2.452
H 2.355 0.007 -1.181
H 0.986 -2.710 -0.707
H 1.493 -1.621 0.559
H -1.511 -1.488 0.315
H -1.039 -0.813 -1.944
H -2.266 2.749 0.569
H -2.518 1.819 -0.906
H -2.730 1.041 0.674
H -0.116 1.999 2.417
H -0.798 0.366 2.320
H 0.934 0.637 2.046

19
CC[SiH2]P(C)C conformer 2, 0.59 kJ/mol
C -0.887 -1.399 -2.690
C -0.635 -0.170 -1.811
Si -0.552 -0.577 0.014
P -0.219 1.265 1.241
C 0.043 0.449 2.880
C 1.544 1.579 0.771
H -0.099 -2.141 -2.565
H -1.832 -1.878 -2.432
H -0.928 -1.132 -3.745
H 0.303 0.311 -2.101
H -1.420 0.574 -1.963
H -1.821 -1.204 0.452
H 0.542 -1.553 0.256
H 0.776 -0.357 2.834
H -0.903 0.048 3.242
H 0.386 1.196 3.595
H 2.171 0.695 0.888
H 1.939 2.377 1.399
H 1.593 1.916 -0.264

19
CC[SiH2]P(C)C conformer 3, 1.90 kJ/mol
C -1.069 0.742 -2.582
C -0.808 0.246 -1.156
Si 0.974 0.492 -0.626
P 1.454 -0.193 1.453
C 0.087 0.655 2.369
C 0.757 -1.905 1.371
H -0.442 0.217 -3.302
H -2.108 0.591 -2.873
H -0.851 1.806 -2.672
H -1.058 -0.815 -1.077
H -1.461 0.768 -0.452
H 1.863 -0.244 -1.556
H 1.309 1.933 -0.713
H -0.899 0.441 1.956
H 0.252 1.731 2.354
H 0.107 0.328 3.408
H -0.279 -1.928 1.035
H 1.362 -2.513 0.699
H 0.810 -2.351 2.364

19
CC[SiH2]P(C)C conformer 4, 4.38 kJ/mol
C 2.376 0.046 -0.263
C 1.221 0.992 -0.603
Si -0.205 0.157 -1.501
P -1.759 -0.792 -0.192
C -0.693 -1.631 1.067
C -2.243 0.708 0.778
H 2.050 -0.779 0.370
H 2.801 -0.388 -1.167
H 3.174 0.569 0.263
H 0.842 1.472 0.304
H 1.584 1.803 -1.239
H -0.940 1.150 -2.320
H 0.346 -0.879 -2.405
H 0.018 -0.953 1.538
H -0.148 -2.451 0.600
H -1.335 -2.054 1.839
H -1.391 1.210 1.238
H -2.935 0.409 1.565
H -2.760 1.412 0.127